Electron affinities of radicals (computed, isolated molecules, 298.15 K, machine-learned potential, ±0.03 eV):

| radical | anion | electron affinity (eV) |
| --- | --- | --- |
| COC(=O)[C](O)C(C)(C)C | COC(=O)[C-](O)C(C)(C)C | 1.204 |
| COC(=O)[C](O)C(=O)OCO | COC(=O)[C-](O)C(=O)OCO | 2.333 |
| COC(=O)[C](O)C(=O)OCOC(C)=O | COC(=O)[C-](O)C(=O)OCOC(C)=O | 2.362 |
| COC(=O)C([O])C(C)(C)C | COC(=O)C([O-])C(C)(C)C | 2.479 |
| [CH2]C(=O)OCOC(=O)C(O)C(=O)OC | [CH2-]C(=O)OCOC(=O)C(O)C(=O)OC | 2.557 |
| COC(=O)C(O)C(=O)O[CH]S(C)(=O)=O | COC(=O)C(O)C(=O)O[CH-]S(C)(=O)=O | 2.593 |
| COC(=O)[C](O)C(=O)OCS(C)(=O)=O | COC(=O)[C-](O)C(=O)OCS(C)(=O)=O | 2.669 |
| [CH2]S(=O)(=O)COC(=O)C(O)C(=O)OC | [CH2-]S(=O)(=O)COC(=O)C(O)C(=O)OC | 2.830 |
| COC(=O)C([O])C(=O)OCO | COC(=O)C([O-])C(=O)OCO | 2.925 |
| COC(=O)C([O])C(=O)OCOC(C)=O | COC(=O)C([O-])C(=O)OCOC(C)=O | 2.942 |
| COC(=O)C([O])C(=O)OCS(C)(=O)=O | COC(=O)C([O-])C(=O)OCS(C)(=O)=O | 3.441 |